## Computed conformers (gas phase, atoms numbered as in the SMILES, hydrogens last, ±0.004 eV)

### Br/N=C\C=C/c1ccccc1

conformer,shape,relative energy (eV)
1,N2-C3-C4-C5 180°; C4-C5-C6-C7 90°,0.000
2,N2-C3-C4-C5 -61°; C4-C5-C6-C7 148°,0.110

### Br/N=C\C=C\c1ccccc1

conformer,shape,relative energy (eV)
1,N2-C3-C4-C5 180°; C4-C5-C6-C7 0°,0.000
2,N2-C3-C4-C5 32°; C4-C5-C6-C7 180°,0.234

### Br/N=C/C=C\c1cccs1

conformer,shape,relative energy (eV)
1,N2-C3-C4-C5 -180°; C4-C5-C6-C7 180°,0.000
2,N2-C3-C4-C5 -171°; C4-C5-C6-C7 35°,0.016

### Br/N=C\C=C/c1cccs1

conformer,shape,relative energy (eV)
1,N2-C3-C4-C5 -170°; C4-C5-C6-C7 -170°,0.000
2,N2-C3-C4-C5 168°; C4-C5-C6-C7 -31°,0.006
3,N2-C3-C4-C5 66°; C4-C5-C6-C7 11°,0.198

### C#C/C=C/C=N

conformer,shape,relative energy (eV)
1,C3-C4-C5-N6 -180°,0.000
2,C3-C4-C5-N6 -180°,0.036
3,C3-C4-C5-N6 1°,0.094
4,C3-C4-C5-N6 -29°,0.159

### C#C/C=C\C=N

conformer,shape,relative energy (eV)
1,C3-C4-C5-N6 -180°,0.000
2,C3-C4-C5-N6 -180°,0.051
3,C3-C4-C5-N6 0°,0.141
4,C3-C4-C5-N6 2°,0.224